Calculated enthalpies of isomers of C4H8O2S (gas phase, 298.15 K, ±0.17 kcal/mol)

{"isomer": "O[C@H]1C[C@H](S)CO1", "relative_enthalpy_kcal_per_mol": 0.0}
{"isomer": "O[C@H]1C[C@@H](S)CO1", "relative_enthalpy_kcal_per_mol": 0.1}